# Electron affinities of radicals (computed, gas phase, 298.15 K, from a machine-learned potential, ±2 kJ/mol)

radical: anion, electron affinity (kJ/mol)
- O=C(O)[C]1CC(F)CO1: O=C(O)[C-]1CC(F)CO1, 125
- COC1C[C](C#N)CO1: COC1C[C-](C#N)CO1, 154
- C=CN[C](C=C)C=O: C=CN[C-](C=C)C=O, 169
- C=C[N]C(C=C)C=O: C=C[N-]C(C=C)C=O, 178
- [NH]c1noc(B(O)O)n1: [NH-]c1noc(B(O)O)n1, 201
- [NH]C(=N)CS: N=C([NH-])CS, 236
- N=C(N)C[S]: N=C(N)C[S-], 246
- [O]C(=O)C1CC(F)CO1: O=C([O-])C1CC(F)CO1, 366
- Nc1noc(B([O])O)n1: Nc1noc(B([O-])O)n1, 369